## Calculated proton affinities (gas phase, 298.15 K, machine-learned potential, ±0.02 eV)

### O=CN1CCOC(C2CC2)C1

ion formed: atom, proton affinity (eV)
[OH+]=CN1CCOC(C2CC2)C1: O, 9.265
O=CN1CC[OH+]C(C2CC2)C1: O, 8.482

### O=CN1CCOC(Cc2ccccc2)C1

[OH+]=CN1CCOC(Cc2ccccc2)C1: O, 9.308
O=CN1CC[OH+]C(Cc2ccccc2)C1: O, 8.602

### O=CN1CCOC(Cl)C1

[OH+]=CN1CCOC(Cl)C1: O, 9.057
O=CN1CC[OH+]C(Cl)C1: O, 7.771